Calculated tautomeric equilibria (gas phase, 298.15 K, ±1.7 kJ/mol)

tautomer A: tautomer B; ΔH (A to B) (kJ/mol); ΔG (A to B) (kJ/mol); B at equilibrium (%)
CCC(=O)OCC(=N)O: CCC(=O)OCC(N)=O; -49; -51; >99
CCC(=O)OC=C(N)O: CCC(=O)OCC(N)=O; -103; -104; >99
CC=C(O)OC=C(N)O: CCC(=O)OCC(N)=O; -211; -212; >99
CC=C(O)OCC(N)=O: CCC(=O)OCC(N)=O; -106; -108; >99